**Bond strengths (computed, isolated molecules, 298.15 K, some bonds left out, machine-learned potential, ±2 kJ/mol)**

CCN=CCC(=O)O:

bond: radicals formed, bond dissociation enthalpy (kJ/mol)
- O-H: CCN=CCC([O])=O + [H], 467
- C-O: CCN=CC[C]=O + [OH], 463
- C-H: [CH2]CN=CCC(=O)O + [H], 429
- C-H: CCN=[C]CC(=O)O + [H], 412
- C-H: C[CH]N=CCC(=O)O + [H], 363
- C-C: [CH]=NCC + [CH2]C(=O)O, 363
- C-H: CCN=C[CH]C(=O)O + [H], 361
- C-C: [CH2]C=NCC + O=[C]O, 344
- C-C: [CH3] + [CH2]N=CCC(=O)O, 335
- C-N: [CH2]C + [N]=CCC(=O)O, 324

COC(Br)NC(=O)c1ccccc1:

- C-H: COC(Br)NC(=O)c1c[c]ccc1 + [H], 473
- C-H: COC(Br)NC(=O)c1cc[c]cc1 + [H], 473
- C-H: COC(Br)NC(=O)c1[c]cccc1 + [H], 473
- C-C: COC(Br)N[C]=O + [c]1ccccc1, 431
- C-H: [CH2]OC(Br)NC(=O)c1ccccc1 + [H], 415
- C-H: CO[C](Br)NC(=O)c1ccccc1 + [H], 405
- C-N: CO[CH]Br + [NH]C(=O)c1ccccc1, 397
- C-O: C[O] + O=C(N[CH]Br)c1ccccc1, 362
- C-Br: CO[CH]NC(=O)c1ccccc1 + [Br], 280

FC(F)(F)CC=Cc1cccc(Cl)c1:

- C-F: [F] + F[C](F)CC=Cc1cccc(Cl)c1, 535
- C-C: [CH]=CCC(F)(F)F + Clc1c[c]ccc1, 490
- C-H: FC(F)(F)CC=Cc1cc[c]c(Cl)c1 + [H], 481
- C-H: FC(F)(F)CC=Cc1[c]c(Cl)ccc1 + [H], 477
- C-H: FC(F)(F)CC=Cc1c[c]cc(Cl)c1 + [H], 473
- C-H: FC(F)(F)CC=Cc1[c]ccc(Cl)c1 + [H], 472
- C-H: FC(F)(F)C[C]=Cc1cccc(Cl)c1 + [H], 460
- C-H: FC(F)(F)CC=[C]c1cccc(Cl)c1 + [H], 437
- C-C: [CH2]C(F)(F)F + [CH]=Cc1cccc(Cl)c1, 434
- C-Cl: FC(F)(F)CC=Cc1c[c]ccc1 + [Cl], 405
- C-H: FC(F)(F)[CH]C=Cc1cccc(Cl)c1 + [H], 349
- C-C: F[C](F)F + [CH2]C=Cc1cccc(Cl)c1, 341